**Heats of reaction, computed (isolated molecules, 298.15 K, ±0.7 kcal/mol)**

reaction	type	heat of reaction (kcal/mol)
O=C(F)Cc1ccc(F)cc1 + methane, C -> CCc1ccc(F)cc1 + O=CF	exchange of groups with methane	9.0
O=C(F)Cc1ccccc1 + chlorine, ClCl -> O=C(F)Cc1ccc(Cl)cc1 + hydrogen chloride, Cl	chlorination of the aromatic ring	-29.0
O=C(F)Cc1cccs1 + nitric acid, O[N+](=O)[O-] -> O=C(F)Cc1ccc([N+](=O)[O-])s1 + water, O	nitration of the aromatic ring with nitric acid	-25.7
C#CCCC(N)=O + chlorine, ClCl -> C#CC(Cl)CC(N)=O + hydrogen chloride, Cl	chlorination of a saturated carbon	-26.4